Enthalpies of homolysis of O=[N+]([O-])C(CCC(F)(F)F)Cc1ccccc1, computed (isolated molecules, 298.15 K, ±3 kJ/mol)

bond: radicals formed; enthalpy of homolysis (kJ/mol)
- C-N: O=[N+][O-] + FC(F)(F)CC[CH]Cc1ccccc1; 262
- C-C: O=[N+]([O-])[CH]CCC(F)(F)F + [CH2]c1ccccc1; 321
- C-C: O=[N+]([O-])[CH]Cc1ccccc1 + [CH2]CC(F)(F)F; 370
- C-H: O=[N+]([O-])C([CH]c1ccccc1)CCC(F)(F)F + [H]; 376
- C-H: O=[N+]([O-])[C](CCC(F)(F)F)Cc1ccccc1 + [H]; 392
- C-C: [CH2]C(Cc1ccccc1)[N+](=O)[O-] + [CH2]C(F)(F)F; 392
- C-H: O=[N+]([O-])C([CH]CC(F)(F)F)Cc1ccccc1 + [H]; 421
- C-C: [CH2]CC(Cc1ccccc1)[N+](=O)[O-] + F[C](F)F; 423
- C-H: O=[N+]([O-])C(C[CH]C(F)(F)F)Cc1ccccc1 + [H]; 429
- C-C: [CH2]C(CCC(F)(F)F)[N+](=O)[O-] + [c]1ccccc1; 438
- C-H: O=[N+]([O-])C(CCC(F)(F)F)Cc1[c]cccc1 + [H]; 471
- C-H: O=[N+]([O-])C(CCC(F)(F)F)Cc1c[c]ccc1 + [H]; 472
- C-H: O=[N+]([O-])C(CCC(F)(F)F)Cc1cc[c]cc1 + [H]; 473
- C-F: O=[N+]([O-])C(CC[C](F)F)Cc1ccccc1 + [F]; 534